Calculated reaction energies (gas phase, 298.15 K, ±0.8 kcal/mol)

reaction: heat of reaction (kcal/mol) | ΔG (kcal/mol)
CC(=O)NS(=O)(=O)C1OC1(N)N(C#Cc1cnon1)C(O)O + C ⇌ CC + NC1(N(C#Cc2cnon2)C(O)O)OC1S(=O)(=O)NC=O: 10.8 | 9.8
O=C(O)C1CCCC(C(F)(F)F)C1 + ClCl ⇌ O=C(O)C1CCC(Cl)C(C(F)(F)F)C1 + Cl: -28.3 | -27.2
O=C(O)C1CCCC(C(F)(F)F)C1 + C ⇌ CC1CCCC(C(=O)O)C1 + FC(F)F: 9.1 | 7.3
NCCC=Cc1cccc(CO)c1 + ClCl ⇌ NCCC=Cc1cc(CO)ccc1Cl + Cl: -29.0 | -28.3
NCCC=Cc1cccc(CO)c1 + C ⇌ C=CCCN + Cc1cccc(CO)c1: 7.2 | 4.4